# Reaction energies, computed (isolated molecules, 298.15 K, machine-learned potential, ±1 kcal/mol)

reaction: reaction enthalpy (kcal/mol) | ΔG (kcal/mol)
CN(C)c1ccnc(C(=O)O)c1 + O[N+](=O)[O-] -> CN(C)c1ccnc(C(=O)O)c1[N+](=O)[O-] + O: -15.9 | -14.0
CN(c1ccccc1)c1ccc(C(O)C=NO)cc1C#N + C -> C=NO + CC(O)c1ccc(N(C)c2ccccc2)c(C#N)c1: 4.8 | 2.4